# Electron affinities of radicals (computed, gas phase, 298.15 K, machine-learned potential, ±0.5 kcal/mol)

| radical | anion | electron affinity (kcal/mol) |
| --- | --- | --- |
| [NH]C1CCC(C2CC2)C1 | [NH-]C1CCC(C2CC2)C1 | 21.8 |